Computed conformers of C[Si](C)(C)CSCC(=O)O (isolated molecules, atoms numbered as in the SMILES, hydrogens last, machine-learned potential, ±0.1 kcal/mol)

| conformer | shape | relative energy (kcal/mol) |
| --- | --- | --- |
| 1 | C1-Si2-C5-S6 -68°; Si2-C5-S6-C7 169°; C5-S6-C7-C8 -71°; S6-C7-C8-O9 87°; C7-C8-O10-H24 176° | 0.00 |
| 2 | C1-Si2-C5-S6 -64°; Si2-C5-S6-C7 -89°; C5-S6-C7-C8 -69°; S6-C7-C8-O9 88°; C7-C8-O10-H24 176° | 0.97 |
| 3 | C1-Si2-C5-S6 -60°; Si2-C5-S6-C7 -180°; C5-S6-C7-C8 68°; S6-C7-C8-O9 -6°; C7-C8-O10-H24 179° | 1.02 |
| 4 | C1-Si2-C5-S6 66°; Si2-C5-S6-C7 -169°; C5-S6-C7-C8 69°; S6-C7-C8-O9 -8°; C7-C8-O10-H24 179° | 1.04 |